Bond dissociation enthalpies (computed, isolated molecules, 298.15 K, some bonds left out, machine-learned potential, ±0.5 kcal/mol)

**NC(O)C(=O)OCO**

bond: radicals formed | bond dissociation enthalpy (kcal/mol)
- C-N: [NH2] (amino radical) + O=C([CH]O)OCO | 75.0
- C-H: N[C](O)C(=O)OCO + [H] (hydrogen atom) | 76.7
- C-O: N[CH]C(=O)OCO + [OH] (hydroxyl radical) | 78.8
- C-C: N[CH]O + O=[C]OCO | 88.7
- C-H: NC(O)C(=O)O[CH]O + [H] (hydrogen atom) | 98.5
- C-O: NC(O)[C]=O + [O]CO | 100.2
- C-O: [CH2]OC(=O)C(N)O + [OH] (hydroxyl radical) | 100.7
- N-H: [NH]C(O)C(=O)OCO + [H] (hydrogen atom) | 103.4
- O-H: NC(O)C(=O)OC[O] + [H] (hydrogen atom) | 107.5
- O-H: NC([O])C(=O)OCO + [H] (hydrogen atom) | 109.0

**CC(=O)OC=Cc1cccc(N)c1**

- C-O: C[C]=O (acetyl radical) + Nc1cccc(C=C[O])c1 | 67.3
- N-H: CC(=O)OC=Cc1cccc([NH])c1 + [H] (hydrogen atom) | 91.1
- C-C: [CH3] (methyl radical) + Nc1cccc(C=CO[C]=O)c1 | 95.6
- C-H: [CH2]C(=O)OC=Cc1cccc(N)c1 + [H] (hydrogen atom) | 98.4
- C-O: CC([O])=O + [CH]=Cc1cccc(N)c1 | 99.9
- C-N: CC(=O)OC=Cc1c[c]ccc1 + [NH2] (amino radical) | 104.0
- C-H: CC(=O)OC=[C]c1cccc(N)c1 + [H] (hydrogen atom) | 106.2
- C-H: CC(=O)OC=Cc1c[c]cc(N)c1 + [H] (hydrogen atom) | 112.6
- C-H: CC(=O)OC=Cc1[c]c(N)ccc1 + [H] (hydrogen atom) | 112.9
- C-H: CC(=O)O[C]=Cc1cccc(N)c1 + [H] (hydrogen atom) | 113.3
- C-H: CC(=O)OC=Cc1[c]ccc(N)c1 + [H] (hydrogen atom) | 113.4
- C-H: CC(=O)OC=Cc1cc[c]c(N)c1 + [H] (hydrogen atom) | 113.6
- C-C: [CH]=COC(C)=O + Nc1c[c]ccc1 | 118.6